Calculated effects of one substituent (isolated molecules, 298.15 K, machine-learned potential, ±0.03 eV):

Bond dissociation enthalpy

substituent: molecule; product; bond dissociation enthalpy (eV)
cyano: N#Cc1ccc(-c2ccc(F)cc2)s1; N#Cc1c[c]c(-c2ccc(F)cc2)s1 + [H]; 5.026
H: Fc1ccc(-c2cccs2)cc1; Fc1ccc(-c2[c]ccs2)cc1 + [H]; 4.992
cyclobutyl: Fc1ccc(-c2ccc(C3CCC3)s2)cc1; Fc1ccc(-c2[c]cc(C3CCC3)s2)cc1 + [H]; 4.980
isopropyl: CC(C)c1ccc(-c2ccc(F)cc2)s1; CC(C)c1c[c]c(-c2ccc(F)cc2)s1 + [H]; 4.981
phenyl: Fc1ccc(-c2ccc(-c3ccccc3)s2)cc1; Fc1ccc(-c2[c]cc(-c3ccccc3)s2)cc1 + [H]; 4.985
2-hydroxyethyl: OCCc1ccc(-c2ccc(F)cc2)s1; OCCc1c[c]c(-c2ccc(F)cc2)s1 + [H]; 4.986
propargyl: C#CCc1ccc(-c2ccc(F)cc2)s1; C#CCc1c[c]c(-c2ccc(F)cc2)s1 + [H]; 4.986

allyl: C=CCCC(=O)OC(=O)CNC(C)=O; C=CC[CH]C(=O)OC(=O)CNC(C)=O + [H]; 4.045
H: CC(=O)NCC(=O)OC(C)=O; [CH2]C(=O)OC(=O)CNC(C)=O + [H]; 4.242
oxiranyl: CC(=O)NCC(=O)OC(=O)CC1CO1; CC(=O)NCC(=O)OC(=O)[CH]C1CO1 + [H]; 4.043
carbamoyl: CC(=O)NCC(=O)OC(=O)CC(N)=O; CC(=O)NCC(=O)OC(=O)[CH]C(N)=O + [H]; 4.233
4-chlorophenyl: CC(=O)NCC(=O)OC(=O)Cc1ccc(Cl)cc1; CC(=O)NCC(=O)OC(=O)[CH]c1ccc(Cl)cc1 + [H]; 3.743
trifluoromethyl: CC(=O)NCC(=O)OC(=O)CC(F)(F)F; CC(=O)NCC(=O)OC(=O)[CH]C(F)(F)F + [H]; 4.361

Proton affinity

substituent: molecule; product; proton affinity (eV)
H: Brc1ccn[nH]1; Brc1cc[nH+][nH]1; 9.111
cyano: N#Cc1cc(Br)[nH]n1; N#Cc1cc(Br)[nH][nH+]1; 8.490
phenoxy: Brc1cc(Oc2ccccc2)n[nH]1; Brc1cc(Oc2ccccc2)[nH+][nH]1; 9.411
mercapto: Sc1cc(Br)[nH]n1; Sc1cc(Br)[nH][nH+]1; 9.107
amino: Nc1cc(Br)[nH]n1; Nc1cc(Br)[nH][nH+]1; 9.423
vinyl: C=Cc1cc(Br)[nH]n1; C=Cc1cc(Br)[nH][nH+]1; 9.259
4-pyridyl: Brc1cc(-c2ccncc2)n[nH]1; Brc1cc(-c2ccncc2)[nH+][nH]1; 9.076
hydroxy: Oc1cc(Br)[nH]n1; Oc1cc(Br)[nH][nH+]1; 9.110
aminomethyl: NCc1cc(Br)[nH]n1; NCc1cc(Br)[nH][nH+]1; 9.583
fluoro: Fc1cc(Br)[nH]n1; Fc1cc(Br)[nH][nH+]1; 8.758
ethynyl: C#Cc1cc(Br)[nH]n1; C#Cc1cc(Br)[nH][nH+]1; 9.103
acetamido: CC(=O)Nc1cc(Br)[nH]n1; CC(=O)Nc1cc(Br)[nH][nH+]1; 9.540